Calculated positions (pm) and forces (nN, ±0.014), a distorted molecule. Atoms in the order of the SMILES, hydrogens last

C[Si](C)(C)C[C@H](O)C(F)(F)F

Energy above the relaxed shape: 198 zJ

atom x y z Fx Fy Fz
C1 143.2 -35.7 180.4 -3.762 0.535 5.047
Si2 99.5 -63.5 5.1 -2.290 -0.709 1.735
C3 183.8 66.4 -84.0 4.197 -3.329 -8.126
C4 148.2 -234.9 -41.7 1.928 0.442 -0.257
C5 -91.1 -45.9 -19.6 1.755 -0.255 0.097
C6 -133.5 99.4 -27.0 -2.770 -1.543 0.757
O7 -96.1 162.9 91.7 -1.513 5.631 -0.267
C8 -289.3 111.2 -44.3 -0.773 -3.150 -0.188
F9 -322.4 51.6 -163.0 0.152 1.477 1.514
F10 -368.3 40.2 51.6 2.979 3.271 -2.700
F11 -326.1 240.6 -48.9 -0.308 -1.562 0.513
H12 92.9 -107.3 257.1 0.642 1.504 -2.337
H13 108.7 67.7 218.4 1.079 -2.346 -1.231
H14 244.7 -50.1 207.1 2.055 0.251 -0.241
H15 296.5 53.8 -85.1 -1.769 0.382 0.937
H16 169.4 50.0 -203.0 -0.169 0.544 3.791
H17 159.8 164.7 -68.7 -0.985 3.795 1.193
H18 94.4 -307.6 16.1 -0.355 -0.626 0.569
H19 128.4 -252.8 -145.5 -0.254 -0.353 -1.069
H20 257.5 -249.9 -27.3 -1.093 0.050 0.063
H21 -138.9 -97.9 64.3 -0.204 0.311 -0.391
H22 -114.1 -98.1 -112.9 -0.362 0.171 0.182
H23 -91.3 147.1 -114.9 0.016 0.282 -0.404
H24 -129.6 261.7 82.2 1.806 -4.773 0.812